Calculated positions (Å), relaxed positions (Å), forces (eV/Å, ±0.009) and work on the way back, half of force times distance (eV), a distorted molecule. Atoms in the order of the SMILES, hydrogens last

## COc1ccc([SiH2]OCCC(C)=O)cc1

31
positions, relaxed positions, forces, work
C 3.819 -3.171 1.660 3.780 -3.148 1.503 -4.637 5.630 -11.227 1.036
O 2.950 -2.449 2.342 3.014 -2.428 2.448 2.626 -4.903 6.116 0.357
C 2.244 -1.547 1.941 2.237 -1.420 1.972 -3.671 5.973 -2.895 0.347
C 1.570 -0.790 2.850 1.486 -0.732 2.927 -0.839 -0.568 2.445 0.113
C 0.701 0.209 2.580 0.668 0.312 2.537 0.960 0.297 -1.983 0.042
C 0.588 0.730 1.300 0.567 0.707 1.192 0.349 -1.285 -1.122 0.072
Si -0.517 2.093 0.827 -0.545 2.102 0.695 -0.395 0.069 -3.062 0.208
O -2.109 1.708 0.527 -2.093 1.613 0.424 -1.558 -2.949 -0.631 0.160
C -2.568 0.280 -0.085 -2.491 0.381 -0.146 14.218 9.370 -7.671 1.255
C -2.835 0.515 -1.565 -2.979 0.591 -1.562 -12.004 -3.823 7.453 0.730
C -2.041 0.709 -2.509 -1.862 0.918 -2.529 16.204 4.127 -5.956 1.941
C -2.294 1.353 -3.786 -2.266 1.481 -3.864 2.735 4.942 -0.994 0.393
O -0.720 0.698 -2.228 -0.699 0.733 -2.239 -4.478 -0.790 -0.932 -0.056
C 1.282 -0.008 0.319 1.331 0.003 0.258 -1.241 1.892 -2.624 0.060
C 2.068 -1.102 0.667 2.161 -1.053 0.631 2.027 -1.928 -5.333 0.143
H 4.452 -2.424 1.086 4.498 -2.498 0.999 0.121 -1.388 0.635 0.027
H 3.073 -3.687 0.657 3.142 -3.628 0.759 2.427 0.874 2.561 0.240
H 4.220 -3.871 2.111 4.313 -3.907 2.067 3.836 -6.237 4.679 0.188
H 1.653 -1.136 3.844 1.567 -1.031 3.964 0.061 -0.186 1.157 0.057
H 0.139 0.660 3.290 0.100 0.839 3.295 -1.349 1.078 2.581 0.129
H -0.027 2.748 -0.513 0.013 2.784 -0.490 -0.117 -0.561 1.249 0.002
H -0.575 3.080 1.818 -0.659 3.063 1.809 -0.100 1.062 1.259 -0.010
H -1.650 -0.247 -0.040 -1.669 -0.337 -0.137 0.521 -1.078 0.428 0.023
H -3.251 -0.074 0.301 -3.300 -0.019 0.465 -11.942 -5.564 7.454 0.751
H -3.489 -0.418 -2.010 -3.468 -0.317 -1.933 1.006 1.347 1.203 0.125
H -3.661 1.238 -1.688 -3.729 1.383 -1.592 0.034 0.073 0.405 0.024
H -1.440 1.396 -4.531 -1.424 1.460 -4.549 -0.506 -0.522 1.518 -0.034
H -2.606 2.526 -3.808 -2.588 2.514 -3.720 0.524 -2.720 0.952 0.063
H -3.006 0.905 -4.273 -3.112 0.933 -4.277 -4.424 -2.428 -2.801 0.206
H 1.044 0.395 -0.825 1.273 0.272 -0.789 1.195 -1.600 2.952 0.288
H 2.640 -1.724 -0.222 2.734 -1.569 -0.123 -1.586 1.796 2.187 0.173

Sum of the work: 9.052 eV. Energy above the relaxed shape: 8.670 eV